Conformers, computed (gas phase, atoms numbered as in the SMILES, hydrogens last, ±0.1 kcal/mol)

CO[C@]1(CCCc2nnn[nH]2)CCC[C@@H]2CCC[C@@H]21:

| conformer | shape | relative energy (kcal/mol) |
| --- | --- | --- |
| 1 | C1-O2-C3-C4 151°; O2-C3-C4-C5 -65°; C3-C4-C5-C6 144°; C4-C5-C6-C7 -70°; C5-C6-C7-N8 -175°; O2 on C3 equatorial; C4 on C3 axial; C16 on C15 equatorial; C18 on C19 axial; hydrogen bond N11-H···O2 1.84 Å | 0.00 |
| 2 | C1-O2-C3-C4 65°; O2-C3-C4-C5 48°; C3-C4-C5-C6 -174°; C4-C5-C6-C7 -178°; C5-C6-C7-N8 152°; O2 on C3 equatorial; C4 on C3 axial; C16 on C15 equatorial; C18 on C19 axial | 3.82 |
| 3 | C1-O2-C3-C4 68°; O2-C3-C4-C5 61°; C3-C4-C5-C6 -84°; C4-C5-C6-C7 105°; C5-C6-C7-N8 118°; hydrogen bond N11-H···O2 1.84 Å | 5.25 |
| 4 | C1-O2-C3-C4 58°; O2-C3-C4-C5 -92°; C3-C4-C5-C6 174°; C4-C5-C6-C7 63°; C5-C6-C7-N8 71°; O2 on C3 axial; C4 on C3 equatorial; C16 on C15 axial; C18 on C19 equatorial | 6.53 |
| 5 | C1-O2-C3-C4 69°; O2-C3-C4-C5 66°; C3-C4-C5-C6 -77°; C4-C5-C6-C7 -69°; C5-C6-C7-N8 116° | 6.61 |

N#C[C@H]1CCC[C@H]1C(=O)c1cccc2c(F)cccc12:

| conformer | shape | relative energy (kcal/mol) |
| --- | --- | --- |
| 1 | C6-C7-C8-O9 0°; C7-C8-C10-C11 42° | 0.00 |
| 2 | C6-C7-C8-O9 22°; C7-C8-C10-C11 42° | 0.40 |
| 3 | C6-C7-C8-O9 78°; C7-C8-C10-C11 29° | 0.47 |
| 4 | C6-C7-C8-O9 136°; C7-C8-C10-C11 -40° | 0.49 |
| 5 | C6-C7-C8-O9 44°; C7-C8-C10-C11 -122° | 1.18 |